Calculated geometry (gas phase, Å, at the energy minimum):

32
C10H18O2SSi
C 0.729 -0.298 -0.448
H 0.579 0.473 0.297
O -0.443 -1.845 2.356
S 1.174 -1.868 0.204
Si 0.151 1.617 -2.428
H -3.248 -0.303 2.978
H -2.629 -1.838 3.649
H -3.076 -1.745 1.952
H -1.701 2.439 -3.856
H 0.313 -3.739 3.640
H -0.825 2.429 -0.292
H 2.071 -4.217 3.974
C 1.517 2.222 -3.550
H 2.454 2.328 -3.002
H -1.325 0.757 -4.225
H -2.259 1.152 -2.783
H 1.689 1.527 -4.373
C 0.915 -1.612 1.978
C 1.798 -2.569 2.711
C -1.256 -0.768 2.417
H 0.851 2.954 -0.455
C 0.594 -0.063 -1.760
O -0.899 0.361 2.199
C -2.648 -1.184 2.781
H 1.174 -0.579 2.206
C -0.081 2.797 -1.001
C -1.431 1.479 -3.414
H 2.857 -2.411 2.552
C 1.367 -3.562 3.484
H -0.419 3.768 -1.365
H 1.267 3.193 -3.980
H 0.741 -0.898 -2.444

Structure: C=C[C@H](OC(C)=O)S/C=C/[Si](C)(C)C

37
C13H16N4O3S
C 0.969 -0.741 -0.765
C 2.492 4.227 2.830
C -2.878 -0.091 -2.299
N -4.902 -1.291 -0.883
N -1.023 -2.799 -0.446
C 5.104 1.186 0.425
C -4.212 0.280 -2.408
H -4.081 -2.680 1.085
H 2.494 5.092 3.483
C -3.399 -2.805 0.245
H 1.327 -0.782 -1.799
C -1.155 -1.628 -1.277
H 2.029 3.374 3.320
C -1.943 -2.806 0.688
H -3.642 -3.761 -0.225
N 3.156 2.158 1.252
H -4.526 1.078 -3.065
O -0.434 -0.539 -0.740
H 1.961 4.442 1.906
H -1.125 -3.638 -1.001
C 3.747 1.178 0.492
H -1.732 -1.914 1.281
S 5.708 2.494 1.378
C 4.081 2.908 1.766
N -5.195 -0.307 -1.725
O 3.870 3.955 2.560
C 1.579 0.437 -0.047
H 1.284 1.375 -0.519
C -2.573 -1.128 -1.443
H 5.751 0.513 -0.107
H 1.260 0.461 0.994
C -3.637 -1.697 -0.739
H 1.232 -1.673 -0.265
H -0.746 -1.881 -2.263
H -2.108 0.419 -2.862
O 2.990 0.258 -0.136
H -1.722 -3.670 1.310

Structure: COc1nc(OCCO[C@H]2NCCc3nnccc32)cs1

34
C8H16N6O3S
C 1.939 -1.005 -0.471
O 0.250 -1.139 -2.751
H -0.825 1.542 1.559
H -1.621 -2.035 -2.781
C -1.329 -0.020 2.743
H 1.027 2.209 -2.028
H -1.371 -0.758 -3.992
H 2.138 -1.221 0.577
H -0.580 0.696 -2.178
N -0.385 0.111 3.645
N -1.527 0.817 1.659
H -0.656 -1.724 -0.262
N 0.960 1.313 -0.129
C -0.085 -0.195 -1.806
C -0.606 -0.662 -0.456
H 2.629 1.858 -1.344
H 1.652 3.188 -0.702
H 2.839 -0.580 -0.915
O -2.267 1.335 -0.616
S -1.982 0.201 0.190
C 0.789 -0.036 -0.618
H -0.553 -2.328 -4.176
N -1.631 -1.597 4.210
C 1.698 1.362 1.132
N -0.614 -0.888 4.547
H 2.759 1.115 1.009
H 1.721 -1.934 -0.990
O -2.983 -0.778 0.485
N -2.109 -1.056 3.070
C -0.895 -1.586 -3.463
H 1.634 2.373 1.533
H 1.270 0.678 1.863
C 1.606 2.179 -1.109
H -2.892 -1.436 2.564

Structure: CO[C@H]1[C@H](S(=O)(=O)Nc2nnn[nH]2)[C@]1(C)N(C)C

34
C8H16N6O3S
H -1.551 1.564 -2.592
N -0.339 -1.282 3.378
C 1.495 -0.362 -0.366
H -1.080 -0.995 0.196
N -2.036 -0.110 3.814
H 2.274 1.159 -2.460
H 0.707 1.554 -3.161
H 1.290 2.594 1.998
N -0.782 -0.053 -1.432
C -1.687 1.081 -1.617
H 0.534 -1.759 3.526
O 0.948 -2.848 -0.391
O 0.097 1.354 0.838
H 1.813 1.818 -0.238
N -1.030 -0.684 4.373
H -0.114 1.835 2.792
C -0.959 -1.017 2.223
O 1.722 -1.872 1.744
N -0.601 -1.481 0.972
H -1.530 1.804 -0.823
C -1.009 -1.072 -2.457
C 0.603 0.360 -1.372
S 0.957 -1.770 0.537
H -0.308 -1.893 -2.322
H -0.910 -0.671 -3.472
C 0.698 1.680 2.088
C 1.277 0.771 -2.661
H 1.341 0.867 2.432
C 1.037 1.066 -0.123
H 2.527 -0.528 -0.649
H -2.711 0.717 -1.558
H -2.021 -1.457 -2.342
N -2.029 -0.294 2.464
H 1.377 -0.075 -3.339

Structure: CO[C@H]1[C@@H](S(=O)(=O)Nc2nnn[nH]2)[C@@]1(C)N(C)C